Calculated positions (Å), a relaxed molecule. Atoms in the order of the SMILES, hydrogens last

atom x y z
C1 0.812 3.461 -2.406
C2 0.989 2.170 -2.127
C3 -0.113 1.204 -1.822
Si4 -0.402 -0.020 -3.233
O5 -1.368 1.841 -1.606
C6 -1.530 2.314 -0.266
C7 -1.783 1.175 0.667
C8 -0.909 0.769 1.587
C9 -1.074 -0.458 2.433
C10 -0.043 -1.498 2.063
C11 0.946 -1.890 2.960
C12 1.909 -2.827 2.594
C13 1.894 -3.381 1.321
C14 0.909 -2.996 0.415
C15 -0.049 -2.061 0.785
H16 -0.176 3.896 -2.409
H17 1.652 4.100 -2.634
H18 1.989 1.747 -2.135
H19 0.168 0.610 -0.941
H20 0.880 -0.657 -3.598
H21 -1.349 -1.061 -2.785
H22 -0.951 0.694 -4.399
H23 -2.379 2.994 -0.305
H24 -0.644 2.877 0.044
H25 -2.707 0.624 0.518
H26 0.023 1.315 1.707
H27 -0.966 -0.207 3.490
H28 -2.079 -0.860 2.291
H29 0.961 -1.462 3.955
H30 2.670 -3.122 3.305
H31 2.642 -4.106 1.035
H32 0.888 -3.425 -0.577
H33 -0.812 -1.760 0.075

Bonds of each atom but hydrogen, with their lengths:
C1: C2 1.333, H16 1.080, H17 1.080
C2: C1 1.333, C3 1.497, H18 1.086
C3: C2 1.497, Si4 1.890, O5 1.424, H19 1.099
Si4: C3 1.890, H20 1.477, H21 1.477, H22 1.473
O5: C3 1.424, C6 1.430
C6: O5 1.430, C7 1.494, H23 1.088, H24 1.095
C7: C6 1.494, C8 1.332, H25 1.086
C8: C7 1.332, C9 1.499, H26 1.087
C9: C8 1.499, C10 1.510, H27 1.092, H28 1.092
C10: C9 1.510, C11 1.392, C15 1.397
C11: C10 1.392, C12 1.393, H29 1.083
C12: C11 1.393, C13 1.388, H30 1.082
C13: C12 1.388, C14 1.393, H31 1.080
C14: C13 1.393, C15 1.389, H32 1.081
C15: C10 1.397, C14 1.389, H33 1.085

Double bonds: C1=C2, C7=C8
Aromatic bonds: C10:C11, C10:C15, C11:C12, C12:C13, C13:C14, C14:C15

SMILES: C=C[C@H]([SiH3])OC/C=C/Cc1ccccc1